## Conformers (computed, isolated molecules, atoms numbered as in the SMILES, hydrogens last, ±0.1 kcal/mol)

### ClC/C=C/C1CC1

conformer  shape                                 energy above the lowest (kcal/mol)
1          Cl1-C2-C3-C4 115°; C3-C4-C5-C6 90°    0.00
2          Cl1-C2-C3-C4 117°; C3-C4-C5-C6 -18°   0.19
3          Cl1-C2-C3-C4 -116°; C3-C4-C5-C6 -39°  0.57
4          Cl1-C2-C3-C4 1°; C3-C4-C5-C6 -93°     1.07

### ClC/C=C/CCc1ccccc1

conformer  shape                                                                    energy above the lowest (kcal/mol)
1          Cl1-C2-C3-C4 114°; C3-C4-C5-C6 113°; C4-C5-C6-C7 60°; C5-C6-C7-C8 79°    0.00
2          Cl1-C2-C3-C4 116°; C3-C4-C5-C6 117°; C4-C5-C6-C7 63°; C5-C6-C7-C8 77°    0.01
3          Cl1-C2-C3-C4 114°; C3-C4-C5-C6 108°; C4-C5-C6-C7 -69°; C5-C6-C7-C8 88°   0.03
4          Cl1-C2-C3-C4 118°; C3-C4-C5-C6 117°; C4-C5-C6-C7 180°; C5-C6-C7-C8 89°   0.28
5          Cl1-C2-C3-C4 -118°; C3-C4-C5-C6 -1°; C4-C5-C6-C7 -179°; C5-C6-C7-C8 89°  0.51

### ClC/C=C\CCc1ccccc1

conformer  shape                                                                     energy above the lowest (kcal/mol)
1          Cl1-C2-C3-C4 -120°; C3-C4-C5-C6 -95°; C4-C5-C6-C7 68°; C5-C6-C7-C8 82°    0.00
2          Cl1-C2-C3-C4 -125°; C3-C4-C5-C6 105°; C4-C5-C6-C7 -67°; C5-C6-C7-C8 -75°  0.87
3          Cl1-C2-C3-C4 -106°; C3-C4-C5-C6 114°; C4-C5-C6-C7 178°; C5-C6-C7-C8 89°   1.39
4          Cl1-C2-C3-C4 -110°; C3-C4-C5-C6 108°; C4-C5-C6-C7 59°; C5-C6-C7-C8 -101°  1.45
5          Cl1-C2-C3-C4 109°; C3-C4-C5-C6 109°; C4-C5-C6-C7 60°; C5-C6-C7-C8 78°     1.66

### ClC/C=C\Cc1ccc(Cl)cc1

conformer  shape                                                   energy above the lowest (kcal/mol)
1          Cl1-C2-C3-C4 -107°; C3-C4-C5-C6 111°; C4-C5-C6-C7 118°  0.00
2          Cl1-C2-C3-C4 -106°; C3-C4-C5-C6 -116°; C4-C5-C6-C7 51°  0.69
3          Cl1-C2-C3-C4 109°; C3-C4-C5-C6 114°; C4-C5-C6-C7 112°   0.80

### ClCC/C=C/c1ccc(Cl)cc1

conformer  shape                                                  energy above the lowest (kcal/mol)
1          Cl1-C2-C3-C4 64°; C2-C3-C4-C5 117°; C4-C5-C6-C7 -168°  0.00
2          Cl1-C2-C3-C4 178°; C2-C3-C4-C5 114°; C4-C5-C6-C7 -15°  0.12
3          Cl1-C2-C3-C4 -180°; C2-C3-C4-C5 0°; C4-C5-C6-C7 -13°   0.90
4          Cl1-C2-C3-C4 -72°; C2-C3-C4-C5 0°; C4-C5-C6-C7 15°     1.07

### Clc1ccc(/C=C/CBr)cc1

conformer  shape                                 energy above the lowest (kcal/mol)
1          C4-C5-C6-C7 -12°; C6-C7-C8-Br9 -114°  0.00
2          C4-C5-C6-C7 173°; C6-C7-C8-Br9 115°   0.03
3          C4-C5-C6-C7 15°; C6-C7-C8-Br9 -1°     1.50